Calculated bond lengths and angles (gas phase, atoms numbered as in the SMILES, hydrogens last):

C=CN[C@@H]1[C@H](Br)C[C@@H](F)C[C@H]1C#N

{"bond": "C1=C2", "length_angstrom": 1.338}
{"bond": "C2-N3", "length_angstrom": 1.394}
{"bond": "N3-C4", "length_angstrom": 1.445}
{"bond": "C4-C5", "length_angstrom": 1.523}
{"bond": "C5-Br6", "length_angstrom": 1.953}
{"bond": "C5-C7", "length_angstrom": 1.518}
{"bond": "C7-C8", "length_angstrom": 1.518}
{"bond": "C8-F9", "length_angstrom": 1.395}
{"bond": "C8-C10", "length_angstrom": 1.513}
{"bond": "C10-C11", "length_angstrom": 1.533}
{"bond": "C11-C12", "length_angstrom": 1.467}
{"bond": "C12#N13", "length_angstrom": 1.156}
{"bond": "C11-C4", "length_angstrom": 1.551}

{"angle": "C1-C2-N3", "value_degrees": 127.4}
{"angle": "C2-N3-C4", "value_degrees": 118.5}
{"angle": "N3-C4-C5", "value_degrees": 111.4}
{"angle": "N3-C4-C11", "value_degrees": 109.0}
{"angle": "C5-C4-C11", "value_degrees": 108.2}
{"angle": "C4-C5-Br6", "value_degrees": 110.0}
{"angle": "C4-C5-C7", "value_degrees": 113.2}
{"angle": "Br6-C5-C7", "value_degrees": 109.6}
{"angle": "C5-C7-C8", "value_degrees": 110.1}
{"angle": "C7-C8-F9", "value_degrees": 108.0}
{"angle": "C7-C8-C10", "value_degrees": 112.7}
{"angle": "F9-C8-C10", "value_degrees": 108.9}
{"angle": "C8-C10-C11", "value_degrees": 113.3}
{"angle": "C10-C11-C12", "value_degrees": 113.2}

C=CN[C@@H]1[C@H](Br)C[C@H](F)C[C@@H]1C#N

{"bond": "C1=C2", "length_angstrom": 1.334}
{"bond": "C2-N3", "length_angstrom": 1.402}
{"bond": "N3-C4", "length_angstrom": 1.452}
{"bond": "C4-C5", "length_angstrom": 1.526}
{"bond": "C5-Br6", "length_angstrom": 1.950}
{"bond": "C5-C7", "length_angstrom": 1.520}
{"bond": "C7-C8", "length_angstrom": 1.518}
{"bond": "C8-F9", "length_angstrom": 1.386}
{"bond": "C8-C10", "length_angstrom": 1.513}
{"bond": "C10-C11", "length_angstrom": 1.532}
{"bond": "C11-C12", "length_angstrom": 1.463}
{"bond": "C12#N13", "length_angstrom": 1.156}
{"bond": "C11-C4", "length_angstrom": 1.551}

{"angle": "C1-C2-N3", "value_degrees": 124.5}
{"angle": "C2-N3-C4", "value_degrees": 117.5}
{"angle": "N3-C4-C5", "value_degrees": 111.2}
{"angle": "N3-C4-C11", "value_degrees": 111.3}
{"angle": "C5-C4-C11", "value_degrees": 106.1}
{"angle": "C4-C5-Br6", "value_degrees": 110.3}
{"angle": "C4-C5-C7", "value_degrees": 113.0}
{"angle": "Br6-C5-C7", "value_degrees": 110.0}
{"angle": "C5-C7-C8", "value_degrees": 109.3}
{"angle": "C7-C8-F9", "value_degrees": 108.6}
{"angle": "C7-C8-C10", "value_degrees": 111.9}
{"angle": "F9-C8-C10", "value_degrees": 109.1}
{"angle": "C8-C10-C11", "value_degrees": 109.3}
{"angle": "C10-C11-C12", "value_degrees": 110.6}

CC(C)(CO)c1cncc(OC(F)(F)F)c1

{"bond": "C1-C2", "length_angstrom": 1.531}
{"bond": "C2-C3", "length_angstrom": 1.525}
{"bond": "C2-C4", "length_angstrom": 1.536}
{"bond": "C4-O5", "length_angstrom": 1.414}
{"bond": "C2-C6", "length_angstrom": 1.521}
{"bond": "C6:C7", "length_angstrom": 1.401}
{"bond": "C7:N8", "length_angstrom": 1.333}
{"bond": "N8:C9", "length_angstrom": 1.334}
{"bond": "C9:C10", "length_angstrom": 1.383}
{"bond": "C10-O11", "length_angstrom": 1.397}
{"bond": "O11-C12", "length_angstrom": 1.350}
{"bond": "C12-F13", "length_angstrom": 1.332}
{"bond": "C12-F14", "length_angstrom": 1.317}
{"bond": "C12-F15", "length_angstrom": 1.334}
{"bond": "C10:C16", "length_angstrom": 1.384}
{"bond": "C16:C6", "length_angstrom": 1.391}

{"angle": "C1-C2-C3", "value_degrees": 108.9}
{"angle": "C1-C2-C4", "value_degrees": 108.3}
{"angle": "C1-C2-C6", "value_degrees": 110.3}
{"angle": "C3-C2-C4", "value_degrees": 108.8}
{"angle": "C3-C2-C6", "value_degrees": 112.0}
{"angle": "C4-C2-C6", "value_degrees": 108.5}
{"angle": "C2-C4-O5", "value_degrees": 113.4}
{"angle": "C2-C6-C7", "value_degrees": 120.5}
{"angle": "C2-C6-C16", "value_degrees": 123.0}
{"angle": "C7-C6-C16", "value_degrees": 116.5}
{"angle": "C6-C7-N8", "value_degrees": 125.0}
{"angle": "C7-N8-C9", "value_degrees": 117.7}
{"angle": "N8-C9-C10", "value_degrees": 121.5}
{"angle": "C9-C10-O11", "value_degrees": 119.6}